**Dissociation curves (calculated, isolated molecules, molecules kept rigid in the shapes that they have in contact, zero with the same shapes far apart, ±0.1 kcal/mol)**

**CN and ClC(Cl)Cl, N···H**

distance (Å): interaction energy (kcal/mol)
1.75: -2.7
1.95: -5.7
2.15: -6.4
2.35: -6.0
2.55: -5.3
2.85: -4.0
3.15: -3.0
3.65: -1.8
4.15: -1.2
5.15: -0.5
6.15: -0.3
8.15: -0.1

**CS and ClCl, S···Cl**

2.58: -1.7
2.78: -3.8
2.98: -4.2
3.18: -4.0
3.38: -3.4
3.68: -2.5
3.98: -1.8
4.48: -1.0
4.98: -0.6
5.98: -0.2
6.98: -0.1
8.98: 0.0

**C=C[C@@H](Cl)CO and CF, Cl···C**

3.33: -2.6
3.53: -3.9
3.73: -4.2
3.93: -4.0
4.13: -3.5
4.43: -2.8
4.73: -2.1
5.23: -1.2
5.73: -0.7
6.73: -0.2
7.73: -0.1
9.73: 0.0

**CS and CC(C)=O, S···C**

3.02: -2.1
3.22: -3.8
3.42: -4.2
3.62: -3.9
3.82: -3.5
4.12: -2.7
4.42: -2.1
4.92: -1.3
5.42: -0.8
6.42: -0.4
7.42: -0.2
9.42: -0.1

**O=C(CF)NO and N, H···N**

1.35: -4.6
1.55: -11.9
1.75: -13.4
1.95: -12.6
2.15: -10.9
2.45: -8.1
2.75: -5.8
3.25: -3.3
3.75: -1.8
4.75: -0.6
5.75: -0.2
7.75: 0.0

**C[O-] and CS(C)=O, O···H**

1.52: -22.5
1.72: -27.1
1.92: -28.2
2.12: -27.5
2.32: -25.9
2.62: -22.9
2.92: -19.8
3.42: -15.3
3.92: -11.8
4.92: -7.4
5.92: -5.1
7.92: -2.7